Distorted molecules: calculated forces (meV/Å, ±9) and positions (Å); atoms in the order of the SMILES, hydrogens last

CC[C@H]1C[C@H]1CCl

Energy above the relaxed shape: 419 meV

C1: force (-1745, -660, 481); at (-0.354, -2.196, 0.945)
C2: force (456, -1246, -1678); at (-0.071, -1.158, -0.114)
C3: force (-3281, -2512, -930); at (-0.705, 0.156, 0.158)
C4: force (2515, 636, 4022); at (-0.129, 1.153, 0.996)
C5: force (-532, 1869, -1225); at (-0.230, 1.399, -0.430)
C6: force (552, 1394, -848); at (0.994, 1.464, -1.241)
Cl7: force (83, -185, -183); at (0.618, 0.997, -2.932)
H8: force (52, -14, 224); at (-0.020, -1.845, 1.915)
H9: force (226, 409, -203); at (0.068, -3.193, 0.772)
H10: force (1231, 417, -65); at (-1.473, -2.393, 1.031)
H11: force (260, 702, 1203); at (-0.388, -1.574, -1.130)
H12: force (11, 0, 30); at (1.012, -1.033, -0.199)
H13: force (1170, 104, -98); at (-1.826, 0.075, 0.220)
H14: force (252, 41, -440); at (-0.752, 1.661, 1.735)
H15: force (-1258, 397, -472); at (0.902, 0.911, 1.399)
H16: force (216, -262, -211); at (-0.992, 2.130, -0.700)
H17: force (-291, -882, 285); at (1.377, 2.510, -1.337)
H18: force (80, -207, 110); at (1.798, 0.832, -0.900)

CN(C)CC(=O)CCC#N

Energy above the relaxed shape: 1384 meV

C1: force (-24, -32, 31); at (-2.080, 0.451, -0.085)
N2: force (-12, -149, 57); at (-0.882, 0.850, -0.806)
C3: force (65, 54, 11); at (-1.212, 1.838, -1.819)
C4: force (180, 1, 722); at (0.106, 1.370, 0.117)
C5: force (1546, 1070, 6842); at (0.730, 0.281, 0.972)
O6: force (-1852, -1365, -8443); at (1.037, 0.506, 2.373)
C7: force (48, 330, 795); at (1.066, -1.020, 0.281)
C8: force (32, -74, 15); at (1.753, -1.990, 1.234)
C9: force (4, -33, -26); at (2.057, -3.257, 0.572)
N10: force (-2, 10, -1); at (2.286, -4.251, 0.027)
H11: force (2, 3, -12); at (-2.796, 0.015, -0.779)
H12: force (2, 8, -1); at (-1.836, -0.298, 0.669)
H13: force (4, 9, -1); at (-2.558, 1.299, 0.426)
H14: force (-1, -9, 1); at (-1.631, 2.758, -1.385)
H15: force (-3, -18, 8); at (-1.944, 1.421, -2.506)
H16: force (2, 8, -9); at (-0.319, 2.097, -2.383)
H17: force (18, 22, -38); at (-0.290, 2.142, 0.792)
H18: force (29, -21, 26); at (0.921, 1.817, -0.461)
H19: force (-36, 58, 31); at (0.151, -1.446, -0.133)
H20: force (13, 77, -1); at (1.695, -0.800, -0.584)
H21: force (-11, 22, 5); at (2.677, -1.560, 1.616)
H22: force (2, 27, -12); at (1.119, -2.185, 2.097)

O=C/C=C(/O)Cc1ccc(Cl)cc1

Energy above the relaxed shape: 4292 meV

O1: force (3910, -4234, -1347); at (1.228, 2.172, -1.868)
C2: force (-8435, 2924, 3152); at (2.122, 1.198, -2.182)
C3: force (-1334, 2349, 698); at (1.874, -0.215, -2.073)
C4: force (3028, -5701, -1316); at (0.666, -0.666, -1.687)
O5: force (1762, 1670, 320); at (0.435, -2.100, -1.678)
C6: force (-6661, 3030, -304); at (-0.507, -0.067, -1.344)
C7: force (2750, 6025, -687); at (-0.801, -0.035, 0.162)
C8: force (-1582, -3215, -1389); at (-0.431, 1.200, 0.911)
C9: force (5766, 8271, -1689); at (-0.724, 1.193, 2.283)
C10: force (-4614, -7911, -1830); at (-0.949, 0.173, 3.033)
Cl11: force (31, 673, 4194); at (-1.318, 0.150, 4.602)
C12: force (2540, 2014, -1999); at (-1.541, -1.028, 2.343)
C13: force (-3542, -7414, 3711); at (-1.356, -0.968, 0.876)
H14: force (4635, 1496, -1722); at (2.984, 1.545, -2.487)
H15: force (1301, -1552, -492); at (2.706, -0.805, -2.223)
H16: force (-907, 309, -156); at (1.320, -2.527, -1.653)
H17: force (2026, 1287, 885); at (-1.412, -0.691, -1.829)
H18: force (98, -1906, 828); at (-0.555, 1.016, -1.764)
H19: force (73, 303, 540); at (-0.043, 2.005, 0.304)
H20: force (-2188, -2272, -1286); at (-0.145, 2.153, 2.847)
H21: force (406, 1580, -606); at (-1.893, -1.977, 2.849)
H22: force (936, 2274, 495); at (-1.749, -1.983, 0.406)

CC(=O)c1cccnc1CO

Energy above the relaxed shape: 10696 meV

C1: force (-3014, -28882, -9781); at (0.805, -2.263, -1.385)
C2: force (6861, 29068, 13999); at (1.005, -1.316, -0.810)
O3: force (-1761, -2240, 132); at (2.150, -0.708, -0.769)
C4: force (493, -4173, 212); at (-0.064, -0.223, -0.254)
C5: force (6704, -8288, -4766); at (-1.403, -0.564, -0.164)
C6: force (-9801, 2742, 2707); at (-2.297, 0.071, 0.470)
C7: force (8810, -4683, -3862); at (-2.104, 1.332, 0.982)
N8: force (-12038, 6532, 5440); at (-0.578, 1.659, 0.812)
C9: force (4975, -3008, -4336); at (0.294, 0.913, 0.501)
C10: force (3413, -395, 1801); at (1.595, 1.642, 0.473)
O11: force (5741, -3338, -2786); at (1.460, 3.031, 1.272)
H12: force (1248, 2741, -1825); at (0.221, -3.261, -0.574)
H13: force (-420, 1566, 958); at (1.642, -2.943, -1.786)
H14: force (-3452, 356, -3056); at (0.183, -2.376, -2.146)
H15: force (-302, 3791, 984); at (-1.539, -1.780, -0.565)
H16: force (2344, 1604, 921); at (-3.387, -0.452, 0.355)
H17: force (-2898, 3527, 2094); at (-2.726, 1.962, 1.384)
H18: force (-949, 1782, -1241); at (2.332, 0.949, 1.077)
H19: force (-222, 876, 1795); at (1.939, 1.632, -0.622)
H20: force (-5733, 422, 609); at (0.580, 2.926, 1.278)

N#Cc1ccc([C@H]2C(=O)OC[C@H]2N)cc1

Energy above the relaxed shape: 1847 meV

N1: force (-4977, -2856, -3952); at (4.274, 2.068, 3.273)
C2: force (5062, 2443, 4119); at (3.383, 1.540, 2.593)
C3: force (618, 136, -166); at (2.312, 0.857, 1.914)
C4: force (-523, -4050, -2962); at (1.060, 1.496, 1.957)
C5: force (919, 2362, 2249); at (0.038, 0.832, 1.162)
C6: force (1877, -1329, -120); at (0.236, -0.324, 0.475)
C7: force (-1067, 407, -1498); at (-0.833, -0.963, -0.279)
C8: force (-2948, -282, 1935); at (-2.242, -0.756, 0.217)
O9: force (1014, -154, -2965); at (-2.620, -0.636, 1.385)
O10: force (2768, 233, 536); at (-3.188, -0.851, -0.843)
C11: force (314, 2895, 2993); at (-2.390, -0.950, -2.108)
C12: force (-2011, -1508, -1505); at (-0.926, -0.464, -1.736)
N13: force (2306, -869, 4017); at (-0.871, 0.965, -1.858)
C14: force (910, 6985, 5485); at (1.503, -0.956, 0.410)
C15: force (-3717, 328, -1279); at (2.594, -0.339, 1.182)
H16: force (-280, 1394, 766); at (0.881, 2.337, 2.537)
H17: force (-313, 101, 12); at (-0.942, 1.264, 1.165)
H18: force (-146, -201, -137); at (-0.658, -2.036, -0.286)
H19: force (23, -3181, -945); at (-2.382, -1.926, -2.366)
H20: force (-34, 528, -546); at (-2.929, -0.363, -2.816)
H21: force (195, 532, 413); at (-0.279, -1.063, -2.414)
H22: force (-1512, 84, -1055); at (0.064, 1.273, -1.483)
H23: force (-232, 944, -2435); at (-1.107, 1.295, -2.724)
H24: force (873, -4792, -3188); at (1.763, -1.727, -0.106)
H25: force (883, -151, 226); at (3.558, -0.765, 1.108)

CC#CCO[SiH2]c1cccs1

Energy above the relaxed shape: 1829 meV

C1: force (2184, -5965, 2423); at (-2.304, 2.186, 1.958)
C2: force (-507, 3964, 2896); at (-2.175, 0.964, 1.081)
C3: force (1154, -5047, -3701); at (-2.020, -0.038, 0.492)
C4: force (-1586, 1864, 4579); at (-1.757, -1.283, -0.490)
O5: force (787, 857, -3242); at (-1.479, -0.911, -1.723)
Si6: force (983, 541, 1220); at (-0.170, 0.003, -2.107)
C7: force (-2745, 2571, 171); at (1.384, -0.522, -1.097)
C8: force (1538, -3344, -1905); at (1.833, 0.201, 0.019)
C9: force (-2949, 6712, 2631); at (3.003, -0.526, 0.528)
C10: force (4711, -5429, 103); at (3.255, -1.591, -0.110)
S11: force (-912, -1997, -2691); at (2.243, -1.907, -1.330)
H12: force (1781, 3669, -1793); at (-1.856, 2.928, 1.486)
H13: force (-1171, 743, -2015); at (-1.731, 1.927, 2.963)
H14: force (-2773, 811, 647); at (-3.287, 2.320, 2.166)
H15: force (698, -490, 515); at (-0.983, -1.870, -0.054)
H16: force (-526, -536, -275); at (-2.676, -1.827, -0.429)
H17: force (-73, -68, -362); at (0.062, -0.150, -3.529)
H18: force (124, -654, -273); at (-0.412, 1.445, -1.711)
H19: force (-432, 1296, 713); at (1.415, 1.109, 0.303)
H20: force (861, -170, 821); at (3.519, -0.054, 1.318)
H21: force (-1147, 674, -463); at (4.122, -2.265, 0.133)